# Conformers (calculated, isolated molecules, atoms numbered as in the SMILES, hydrogens last, ±0.4 kJ/mol)

## CSCNCCN

conformer: shape, relative energy (kJ/mol)
- 1: C1-S2-C3-N4 62°; S2-C3-N4-C5 74°; C3-N4-C5-C6 171°; N4-C5-C6-N7 -62°; C5-C6-N7-H18 167°, 0.0
- 2: C1-S2-C3-N4 66°; S2-C3-N4-C5 178°; C3-N4-C5-C6 176°; N4-C5-C6-N7 -62°; C5-C6-N7-H18 46°, 4.4
- 3: C1-S2-C3-N4 -59°; S2-C3-N4-C5 -72°; C3-N4-C5-C6 175°; N4-C5-C6-N7 -63°; C5-C6-N7-H18 175°, 4.8
- 4: C1-S2-C3-N4 65°; S2-C3-N4-C5 176°; C3-N4-C5-C6 174°; N4-C5-C6-N7 56°; C5-C6-N7-H18 -82°, 5.0
- 5: C1-S2-C3-N4 66°; S2-C3-N4-C5 177°; C3-N4-C5-C6 180°; N4-C5-C6-N7 179°; C5-C6-N7-H18 172°, 8.5

## C[Si](C)(C)[C@H]1CC[C@H]1C(F)(F)F

- 1: C1-Si2-C5-C6 -43°; C7-C8-C9-F10 172°, 0.0
- 2: C1-Si2-C5-C6 -179°; C7-C8-C9-F10 46°, 2.6

## NC[C@]1(C[C@H]2CCS[C@H]2/C=N\O)[C@@H](S(N)(=O)=O)CCC[C@H]1O

- 1: H23-N1-C2-C3 92°; N1-C2-C3-C4 -65°; C2-C3-C4-C5 -6°; C3-C4-C5-C6 108°; S8-C9-C10-N11 -108°; C2 on C3 equatorial; C4 on C3 axial; S14 on C13 equatorial; O22 on C21 equatorial; hydrogen bond N15-H···O12 2.04 Å; hydrogen bond O22-H···N1 1.88 Å, 0.0
- 2: H23-N1-C2-C3 144°; N1-C2-C3-C4 168°; C2-C3-C4-C5 76°; C3-C4-C5-C6 171°; S8-C9-C10-N11 -101°; C2 on C3 equatorial; C4 on C3 axial; S14 on C13 equatorial; O22 on C21 equatorial, 1.1
- 3: H23-N1-C2-C3 43°; N1-C2-C3-C4 -63°; C2-C3-C4-C5 -48°; C3-C4-C5-C6 89°; S8-C9-C10-N11 -137°; C2 on C3 axial; C4 on C3 equatorial; S14 on C13 axial; O22 on C21 axial; hydrogen bond N15-H···O12 2.00 Å; hydrogen bond O22-H···O16 1.82 Å, 1.4
- 4: H23-N1-C2-C3 -38°; N1-C2-C3-C4 49°; C2-C3-C4-C5 50°; C3-C4-C5-C6 110°; S8-C9-C10-N11 -147°; C2 on C3 equatorial; C4 on C3 axial; S14 on C13 equatorial; O22 on C21 equatorial; hydrogen bond N1-H···O12 2.18 Å; hydrogen bond O12-H···O16 2.29 Å; hydrogen bond N15-H···N1 1.92 Å, 2.4
- 5: H23-N1-C2-C3 153°; N1-C2-C3-C4 178°; C2-C3-C4-C5 -77°; C3-C4-C5-C6 75°; S8-C9-C10-N11 -136°; C2 on C3 equatorial; C4 on C3 axial; S14 on C13 equatorial; O22 on C21 equatorial, 20.2

## NC[C@]1(C[C@H]2CCS[C@@H]2/C=N/O)[C@@H](O)CCC[C@H]1S(N)(=O)=O

- 1: H23-N1-C2-C3 160°; N1-C2-C3-C4 68°; C2-C3-C4-C5 61°; C3-C4-C5-C6 126°; S8-C9-C10-N11 118°; C2 on C3 equatorial; C4 on C3 axial; O14 on C13 equatorial; S19 on C18 equatorial; hydrogen bond N1-H···N11 2.26 Å; hydrogen bond O14-H···N1 1.82 Å, 0.0
- 2: H23-N1-C2-C3 -93°; N1-C2-C3-C4 73°; C2-C3-C4-C5 9°; C3-C4-C5-C6 79°; S8-C9-C10-N11 121°; C2 on C3 equatorial; C4 on C3 axial; O14 on C13 equatorial; S19 on C18 equatorial; hydrogen bond O14-H···N1 1.84 Å, 12.1
- 3: H23-N1-C2-C3 -177°; N1-C2-C3-C4 -174°; C2-C3-C4-C5 58°; C3-C4-C5-C6 124°; S8-C9-C10-N11 125°; C2 on C3 equatorial; C4 on C3 axial; O14 on C13 equatorial; S19 on C18 equatorial; hydrogen bond N20-H···N1 2.17 Å, 24.7
- 4: H23-N1-C2-C3 -92°; N1-C2-C3-C4 -78°; C2-C3-C4-C5 59°; C3-C4-C5-C6 153°; S8-C9-C10-N11 -124°; C2 on C3 axial; C4 on C3 equatorial; O14 on C13 axial; S19 on C18 axial; hydrogen bond O14-H···O21 1.89 Å, 27.3

## NC[C@]1(C[C@H]2CCS[C@@H]2/C=N\O)[C@@H](S(N)(=O)=O)CCC[C@H]1O

- 1: H23-N1-C2-C3 162°; N1-C2-C3-C4 53°; C2-C3-C4-C5 54°; C3-C4-C5-C6 88°; S8-C9-C10-N11 160°; C2 on C3 axial; C4 on C3 equatorial; S14 on C13 axial; O22 on C21 axial; hydrogen bond O22-H···O16 1.87 Å, 0.0
- 2: H23-N1-C2-C3 144°; N1-C2-C3-C4 171°; C2-C3-C4-C5 24°; C3-C4-C5-C6 78°; S8-C9-C10-N11 136°; C2 on C3 equatorial; C4 on C3 axial; S14 on C13 equatorial; O22 on C21 equatorial, 9.1
- 3: H23-N1-C2-C3 81°; N1-C2-C3-C4 -57°; C2-C3-C4-C5 -70°; C3-C4-C5-C6 65°; S8-C9-C10-N11 -64°; C2 on C3 equatorial; C4 on C3 axial; S14 on C13 equatorial; O22 on C21 equatorial; hydrogen bond O22-H···N1 1.85 Å, 17.4
- 4: H23-N1-C2-C3 -61°; N1-C2-C3-C4 20°; C2-C3-C4-C5 67°; C3-C4-C5-C6 90°; S8-C9-C10-N11 134°; C2 on C3 equatorial; C4 on C3 axial; S14 on C13 equatorial; O22 on C21 equatorial; hydrogen bond N1-H···O17 2.06 Å; hydrogen bond N15-H···O12 2.28 Å, 19.9
- 5: H23-N1-C2-C3 158°; N1-C2-C3-C4 52°; C2-C3-C4-C5 55°; C3-C4-C5-C6 94°; S8-C9-C10-N11 160°; C2 on C3 axial; C4 on C3 equatorial; S14 on C13 axial; O22 on C21 axial; hydrogen bond N1-H···O12 2.27 Å; hydrogen bond N15-H···O22 2.14 Å, 22.1

## CN(C)C(=N)Cc1ccc(Cl)cc1

- 1: C1-N2-C4-N5 7°; N2-C4-C6-C7 79°; C4-C6-C7-C8 -144°, 0.0
- 2: C1-N2-C4-N5 157°; N2-C4-C6-C7 -63°; C4-C6-C7-C8 -34°, 0.2
- 3: C1-N2-C4-N5 -8°; N2-C4-C6-C7 171°; C4-C6-C7-C8 93°, 0.3
- 4: C1-N2-C4-N5 -6°; N2-C4-C6-C7 -82°; C4-C6-C7-C8 136°, 4.4
- 5: C1-N2-C4-N5 6°; N2-C4-C6-C7 -63°; C4-C6-C7-C8 141°, 5.2